# Bond strengths of OB(O)OCS, calculated (isolated molecules, 298.15 K, ±1.8 kJ/mol)

{"bond": "B-O", "radicals_formed": "[OH] (hydroxyl radical) + O[B]OCS", "bond_dissociation_enthalpy_kj_per_mol": 625}
{"bond": "B-O", "radicals_formed": "O[B]O + [O]CS", "bond_dissociation_enthalpy_kj_per_mol": 567}
{"bond": "O-H", "radicals_formed": "[O]B(O)OCS + [H] (hydrogen atom)", "bond_dissociation_enthalpy_kj_per_mol": 480}
{"bond": "C-H", "radicals_formed": "OB(O)O[CH]S + [H] (hydrogen atom)", "bond_dissociation_enthalpy_kj_per_mol": 399}
{"bond": "C-O", "radicals_formed": "[O]B(O)O + [CH2]S", "bond_dissociation_enthalpy_kj_per_mol": 380}
{"bond": "S-H", "radicals_formed": "OB(O)OC[S] + [H] (hydrogen atom)", "bond_dissociation_enthalpy_kj_per_mol": 366}
{"bond": "C-S", "radicals_formed": "[CH2]OB(O)O + [SH] (sulfanyl radical)", "bond_dissociation_enthalpy_kj_per_mol": 307}